## Computed conformers (gas phase, atoms numbered as in the SMILES, hydrogens last, machine-learned potential, ±0.004 eV)

### Cl[C@H]1CC[C@]23CCNCN[C@H]2CC[C@H]3N1

| conformer | shape | energy above the lowest (eV) |
| --- | --- | --- |
| 1 | Cl1 on C2 equatorial; C6 on C5 axial; C11 on C5 equatorial; C13 on C14 equatorial | 0.000 |
| 2 | Cl1 on C2 equatorial; C6 on C5 axial; C11 on C5 equatorial; C13 on C14 equatorial | 0.119 |
| 3 | Cl1 on C2 equatorial; C6 on C5 axial; C11 on C5 equatorial; C13 on C14 equatorial | 0.150 |
| 4 | Cl1 on C2 equatorial; C6 on C5 axial; C11 on C5 equatorial; C13 on C14 equatorial | 0.164 |
| 5 | Cl1 on C2 equatorial; C6 on C5 axial; C11 on C5 equatorial; C13 on C14 equatorial | 0.211 |

### Cl[C@H]1CC[C@H]2[C@H](CN[C@@]34CCCC[C@H]3CNCC4)CC[C@H]2N1

| conformer | shape | energy above the lowest (eV) |
| --- | --- | --- |
| 1 | C5-C6-C7-N8 -179°; C6-C7-N8-C9 179°; C7-N8-C9-C10 56° | 0.000 |
| 2 | C5-C6-C7-N8 70°; C6-C7-N8-C9 173°; C7-N8-C9-C10 50° | 0.015 |
| 3 | C5-C6-C7-N8 61°; C6-C7-N8-C9 175°; C7-N8-C9-C10 52°; hydrogen bond N8-H···N16 2.24 Å | 0.076 |
| 4 | C5-C6-C7-N8 137°; C6-C7-N8-C9 80°; C7-N8-C9-C10 44° | 0.140 |
| 5 | C5-C6-C7-N8 174°; C6-C7-N8-C9 -176°; C7-N8-C9-C10 159° | 0.216 |